# Calculated geometry (isolated molecules, Å, at the energy minimum)

19
C8H9FS
H 2.4224 1.5724 -2.3596
C -1.7469 -0.3718 0.6301
H -1.2992 -0.9817 2.7253
C 0.6675 0.5381 0.2950
C -1.7219 -1.0333 -0.7046
H -2.4365 -1.8544 -0.7506
C 2.9943 0.5313 -0.5594
H 4.0535 0.3828 -0.6811
C 0.7904 1.1489 -0.9237
F -2.0825 -0.1243 -1.6968
C -0.5437 0.3885 1.1340
C -0.8957 -0.9502 1.7258
H -0.7252 -1.4030 -0.9427
H -0.2547 -1.7802 1.4623
H -0.0542 1.5644 -1.4520
S 2.1952 -0.0435 0.8399
H -2.7094 0.0258 0.9199
C 2.1244 1.1457 -1.4146
H -0.7777 1.2446 1.7528

Structure: FC[C@H]1C[C@H]1c1cccs1

19
C9H9F
C -1.5241 -0.4674 -0.4491
C -0.6731 -0.2908 -2.6661
C 1.1943 -0.3514 2.1921
F -0.8545 -0.3922 -3.9950
H 1.3653 0.3065 -2.8825
H -2.3412 -0.6895 0.2242
H 1.7176 0.4965 -0.4404
H 1.2701 1.7410 1.4549
H -1.0046 -0.2303 2.1119
C -0.2910 -0.0828 0.0762
H -2.6803 -0.8731 -2.2313
H 1.1591 -0.8638 3.1410
C 0.7650 1.0823 2.1459
C -1.7273 -0.5744 -1.8210
H 1.9903 -0.6647 1.5330
H 0.4376 1.5468 3.0630
C -0.1173 0.0168 1.5461
C 0.5662 0.0941 -2.1881
C 0.7479 0.1963 -0.8150

Structure: (4-fluorophenyl)cyclopropane, Fc1ccc(C2CC2)cc1

22
C10H8F4
C 0.9516 -1.5003 1.5441
C -0.8783 0.2306 -1.2988
C 0.2580 -0.1799 -0.6010
H 1.4076 -0.5905 1.9052
C -0.5492 -1.5253 1.5248
C 1.4889 1.6701 -1.5678
H 1.4652 -2.4128 1.8008
C 1.4356 0.5491 -0.7463
F 0.3832 3.1276 -3.0367
C 0.3426 2.0463 -2.2406
C -0.8462 1.3489 -2.1219
H -1.0455 -2.4642 1.7210
H 0.2047 -2.3338 -0.3395
F -0.6693 0.7881 1.9851
C -1.3107 -0.3781 2.0938
H 2.3239 0.2393 -0.2133
H -1.8021 -0.3202 -1.1875
H 2.3953 2.2437 -1.6892
H -1.7194 1.6837 -2.6611
C 0.2246 -1.4159 0.2345
F -1.5567 -0.5727 3.3981
F -2.5038 -0.2339 1.4963

Structure: Fc1ccc([C@H]2C[C@H]2C(F)(F)F)cc1

26
C12H13F
C 2.9478 2.7656 -0.3159
C 0.1287 -0.4284 -0.4043
C 1.6056 3.0613 -0.4671
C 2.4786 0.4332 -0.2007
H -0.9908 0.2815 1.3393
H 4.4634 1.2844 -0.0574
H -4.1995 -1.8108 1.0241
H -0.1174 -0.7857 -1.3976
H 1.2906 4.0896 -0.5634
H -2.6178 -2.4457 1.6727
C 0.1151 -1.4821 0.6702
C 3.4065 1.4691 -0.1793
H -2.9738 -0.0528 -0.2355
C 0.6955 2.0107 -0.4850
C 1.1161 0.6866 -0.3553
C -1.0097 -0.4881 0.5766
H 2.8177 -0.5882 -0.0917
H -0.3599 2.2214 -0.5965
C -3.1399 -1.9446 0.8707
H 0.8080 -1.3610 1.4899
H -3.3774 -2.2167 -1.3249
H -1.8306 -2.8911 -0.6543
H -0.0648 -2.5053 0.3762
C -2.3792 -0.8788 0.1341
F 3.8365 3.7746 -0.2962
C -2.6493 -2.1987 -0.5288

Structure: Fc1ccc([C@H]2C[C@@H]2C2CC2)cc1

29
C13H15F
C -1.9988 0.2543 -0.7255
C -0.5516 -0.0970 -0.8429
H 3.9898 -2.1029 0.4985
C 3.9274 -0.4070 1.7952
C 0.3204 0.5938 -1.8461
H -0.1311 1.3643 -2.4546
H -3.3877 -0.2509 -2.4530
C 2.3593 -0.7641 0.0344
H 0.1118 1.8394 -0.0376
C 1.6974 0.4225 0.3609
H 1.1025 0.0280 -2.3310
H -2.8387 0.6809 1.3419
H -2.3109 -0.9856 1.0400
H 1.6897 2.0996 1.6960
H -4.6402 0.4132 -0.3831
C -2.7441 -0.0943 0.5844
H -2.1439 1.3113 -0.9647
C 0.4958 0.8850 -0.3745
C -3.9831 -0.4473 -0.2669
C 2.1878 1.1775 1.4266
H 3.6854 1.3553 2.9764
H -4.5763 -1.3084 0.0300
H 2.0060 -1.3747 -0.7860
H -2.6908 -1.6291 -1.5788
H -0.3192 -1.1378 -0.6430
C -3.0431 -0.6015 -1.4826
C 3.3033 0.7721 2.1518
C 3.4750 -1.1865 0.7464
F 5.0082 -0.8102 2.4878

Structure: Fc1ccc([C@H]2C[C@@H]2C2CCC2)cc1

22
C9H11FSi
H 1.0010 -1.6554 -1.3491
H -0.4041 0.3957 2.1270
H 1.5991 2.7594 0.1778
C -0.4611 -0.4439 1.4469
C -0.6205 -2.5921 -0.3121
C 1.0208 1.9587 -0.2674
H -0.7873 3.6165 -1.4540
Si -0.7422 2.3638 -0.6714
C 1.4373 0.5650 0.1717
H 2.8406 1.2930 -1.3853
H -0.7017 -3.4358 -0.9811
C -1.4715 -2.4914 0.7716
H 2.2436 0.5460 0.8944
C 1.8074 1.0476 -1.1924
F -2.3890 -3.4530 0.9690
H -1.3328 1.2752 -1.4743
H -1.5488 2.5522 0.5527
H 1.2771 0.6224 -2.0336
C 0.4165 -0.5059 0.3621
C 0.3253 -1.5909 -0.5075
C -1.4115 -1.4338 1.6612
H -2.0981 -1.3934 2.4935

Structure: Fc1ccc([C@H]2C[C@H]2[SiH3])cc1